# Computed conformers of COC(=O)[C@](O)(c1ccsn1)c1cnc[nH]1 (gas phase, atoms numbered as in the SMILES, hydrogens last, machine-learned potential, ±0.1 kcal/mol)

conformer: shape | relative energy (kcal/mol)
- 1: C1-O2-C3-O4 -1°; O2-C3-C5-O6 -177°; C3-C5-O6-H20 0°; C3-C5-C7-C8 102°; C3-C5-C12-C13 -98°; hydrogen bond O6-H···O4 1.96 Å; hydrogen bond N16-H···N11 2.21 Å | 0.00
- 2: C1-O2-C3-O4 2°; O2-C3-C5-O6 -178°; C3-C5-O6-H20 -9°; C3-C5-C7-C8 -152°; C3-C5-C12-C13 64°; hydrogen bond O6-H···O4 1.98 Å | 0.83
- 3: C1-O2-C3-O4 -1°; O2-C3-C5-O6 -175°; C3-C5-O6-H20 -77°; C3-C5-C7-C8 -90°; C3-C5-C12-C13 39°; hydrogen bond O6-H···N11 2.19 Å | 2.04